Relaxed molecules, calculated positions (bohr). Atoms in no particular order

Positions:
H1 3.920 3.048 2.917
C2 0.411 1.234 1.793
O3 -1.036 0.857 -0.429
H4 1.626 -3.370 -1.159
H5 -6.650 -0.736 -1.972
N6 -2.164 -3.001 -5.209
C7 -3.569 1.093 -0.202
O8 2.714 -1.562 5.145
O9 -1.296 -3.158 3.257
O10 -4.649 1.981 1.567
H11 4.553 -2.354 0.248
H12 -0.742 2.085 3.280
C13 -3.382 -1.607 -4.055
C14 2.785 -3.356 0.537
H15 5.126 4.619 -1.254
C16 3.407 3.549 -1.004
H17 -5.381 1.792 -3.713
S18 1.089 -1.901 3.007
C19 2.752 2.709 1.274
C20 -4.895 0.153 -2.563
H21 2.250 3.199 -2.647
H22 3.135 -5.274 1.185

SMILES: C=C[C@@H](OC(=O)CC#N)S(C)(=O)=O

Positions:
N1 1.479 -1.583 0.171
O2 -1.757 -1.836 -2.702
H3 -3.104 -0.646 2.627
H4 5.297 -0.878 0.107
C5 3.411 -0.441 -0.541
F6 3.394 1.463 -2.191
C7 -0.939 -0.991 -0.759
Cl8 -0.974 3.222 2.241
H9 -4.234 1.156 0.015
C10 -2.570 0.532 1.030

SMILES: O=C(CCl)/N=C\F

Positions:
H1 -2.145 2.606 -3.677
N2 1.767 -0.967 1.793
C3 -2.264 -2.116 2.490
C4 -4.381 -3.423 3.850
H5 4.362 5.776 -7.271
H6 0.803 -3.207 4.780
C7 -2.252 -0.624 0.359
H8 5.224 1.010 -0.772
H9 7.112 3.658 -4.132
H10 -2.099 -6.895 9.539
C11 0.311 0.048 0.001
C12 -3.515 -4.792 6.088
C13 -2.735 -5.902 7.917
H14 -5.312 -4.744 2.569
C15 3.541 4.619 -5.801
C16 -0.116 2.824 -3.771
C17 4.037 1.941 -2.148
N18 0.160 -2.261 3.265
C19 5.086 3.430 -4.035
H20 -3.862 -0.111 -0.771
C21 0.937 4.313 -5.661
H22 -0.279 5.231 -7.023
C23 1.419 1.621 -1.996
H24 -5.798 -2.036 4.410

SMILES: C#CCc1cc(-c2ccccc2)n[nH]1

Positions:
H1 -0.302 -1.884 -3.308
H2 -3.661 1.080 -2.576
O3 2.604 1.088 -1.202
H4 5.429 -1.418 -0.675
N5 -2.001 -2.459 -2.641
H6 4.854 0.584 1.960
O7 -2.476 0.008 5.329
H8 -4.926 -1.084 -0.418
H9 1.443 3.413 1.714
C10 0.664 2.434 0.065
C11 -2.020 0.372 3.207
C12 -1.540 0.801 0.808
H13 2.753 -1.947 1.285
C14 -3.163 -0.400 -1.229
H15 0.024 3.847 -1.289
H16 -1.654 -3.931 -1.472
C17 3.970 -0.507 0.443

SMILES: COCC(=C=O)CN

Positions:
C1 -2.665 -1.647 -1.453
O2 -0.740 4.639 -6.123
H3 -2.475 1.049 -5.687
C4 0.809 2.868 -7.429
H5 2.177 3.564 1.628
C6 2.275 1.713 2.485
H7 -4.426 -0.577 2.184
H8 2.465 -4.831 5.703
H9 -5.580 -3.557 0.904
C10 5.078 -1.307 8.176
C11 0.430 1.624 -2.800
N12 6.195 -1.581 10.037
C13 -4.684 -1.761 0.542
C14 -0.741 2.050 -5.281
H15 -6.459 -1.389 -3.253
C16 3.617 1.398 4.710
C17 -5.212 -0.469 -1.927
H18 4.583 2.979 5.569
H19 -2.305 -3.398 -2.450
C20 2.409 -3.003 4.794
C21 1.061 -2.663 2.574
H22 0.199 2.414 -9.329
C23 -0.400 -0.008 -1.042
H24 -5.305 1.571 -1.918
C25 3.697 -0.970 5.870
H26 2.122 2.727 -2.449
H27 0.055 -4.242 1.760
H28 2.822 3.118 -7.161
C29 0.997 -0.313 1.364

SMILES: N#Cc1ccc(/C(=C/[C@@H]2CO2)C2CC2)cc1

Positions:
C1 -2.492 -2.161 -4.140
H2 -1.747 -3.704 -3.026
H3 2.162 3.532 3.717
O4 2.271 -2.388 4.628
O5 0.571 0.663 6.788
H6 -3.167 1.934 -3.891
C7 -1.873 0.435 -3.383
H8 -4.239 -2.500 -5.146
H9 4.434 1.311 2.558
C10 -0.337 0.887 -1.179
C11 0.927 1.248 0.680
C12 2.443 1.663 2.926
O13 -0.648 -0.737 -5.489
N14 1.693 -0.185 4.963

SMILES: O=[N+]([O-])CC#C[C@@H]1CO1